## Conformers (calculated, isolated molecules, atoms numbered as in the SMILES, hydrogens last, machine-learned potential, ±0.004 eV)

### CNC1(NC)CC[C@@H]2C[C@@H](C(C)=O)[C@@]21C(=O)Cc1coc(SC)c1

conformer: shape | ΔE (eV)
1: C1-N2-C3-N4 27°; N2-C3-N4-C5 66°; C9-C10-C11-C12 -164°; C10-C14-C15-O16 -86°; C14-C15-C17-C18 87° | 0.000
2: C1-N2-C3-N4 100°; N2-C3-N4-C5 -72°; C9-C10-C11-C12 -141°; C10-C14-C15-O16 116°; C14-C15-C17-C18 156° | 0.113
3: C1-N2-C3-N4 -58°; N2-C3-N4-C5 89°; C9-C10-C11-C12 -153°; C10-C14-C15-O16 -59°; C14-C15-C17-C18 168° | 0.115
4: C1-N2-C3-N4 -69°; N2-C3-N4-C5 100°; C9-C10-C11-C12 34°; C10-C14-C15-O16 117°; C14-C15-C17-C18 138° | 0.120
5: C1-N2-C3-N4 -57°; N2-C3-N4-C5 -55°; C9-C10-C11-C12 -152°; C10-C14-C15-O16 -51°; C14-C15-C17-C18 158° | 0.173

### CNC1(NC)CC[C@@H]2C[C@@H](C(C)=O)[C@]21C(=O)Cc1coc(SC)c1

1: C1-N2-C3-N4 40°; N2-C3-N4-C5 62°; C9-C10-C11-C12 23°; C10-C14-C15-O16 -113°; C14-C15-C17-C18 -115° | 0.000
2: C1-N2-C3-N4 69°; N2-C3-N4-C5 -110°; C9-C10-C11-C12 179°; C10-C14-C15-O16 -110°; C14-C15-C17-C18 127° | 0.065
3: C1-N2-C3-N4 54°; N2-C3-N4-C5 54°; C9-C10-C11-C12 -135°; C10-C14-C15-O16 41°; C14-C15-C17-C18 97° | 0.072
4: C1-N2-C3-N4 53°; N2-C3-N4-C5 61°; C9-C10-C11-C12 -140°; C10-C14-C15-O16 -108°; C14-C15-C17-C18 131° | 0.074
5: C1-N2-C3-N4 61°; N2-C3-N4-C5 53°; C9-C10-C11-C12 -140°; C10-C14-C15-O16 -107°; C14-C15-C17-C18 130° | 0.115